Bonds broken and formed, calculated (isolated molecules, 298.15 K, bond dissociation enthalpies in kJ/mol, machine-learned potential, ±2 kJ/mol)

O=[N+]([O-])C=CB(O)O + methane (C) -> CB(O)O + C=C[N+](=O)[O-]: ΔH 20.5 kJ/mol
  broken: B-C in O=[N+]([O-])C=CB(O)O 499.7, C-H in methane (C) 438.0
  formed: B-C in CB(O)O 440.7, C-H in C=C[N+](=O)[O-] 476.5